Reaction thermochemistry, calculated (gas phase, 298.15 K, from a machine-learned potential, ±0.03 eV)

reaction                                                                                               ΔH (eV)  Gibbs energy of reaction (eV)
CN(C=Cc1cccs1)CF + hydrogen, [H][H] → CN(CF)CCc1cccs1                                                  -0.904   -0.527
CN(C=Cc1cccs1)CF + hydrogen bromide, Br → CN(CF)C(Br)Cc1cccs1                                          -0.519   -0.048
O=CCNS(=O)(=O)CBr + hydrogen chloride, Cl → O=CCNS(=O)(=O)CCl + hydrogen bromide, Br                   0.103    0.098
O=CCNS(=O)(=O)CBr + hydrogen peroxide, OO → O=C(O)CNS(=O)(=O)CBr + water, O                            -3.802   -3.737
C=Cc1cocc1C1CC1 + hydrogen, [H][H] → C=Cc1cocc1CCC                                                     -1.545   -1.207
C=Cc1cocc1C1CC1 + water, O → OCCc1cocc1C1CC1                                                           -0.324   0.151
CCOc1cccc(C(C)C)c1 + nitric acid, O[N+](=O)[O-] → CCOc1cc(C(C)C)ccc1[N+](=O)[O-] + water, O            -1.118   -1.061
CCOc1cccc(C(C)C)c1 + nitric acid, O[N+](=O)[O-] → CCOc1cccc(C(C)C)c1[N+](=O)[O-] + water, O            -1.106   -1.052
[N-]=[N+]=CC(=O)CCF + hydroxylamine, NO → [N-]=[N+]=CC(CCF)=NO + water, O                              -0.338   -0.278
[N-]=[N+]=CC(=O)CCF + chlorine, ClCl → [N-]=[N+]=CC(=O)CC(F)Cl + hydrogen chloride, Cl                 -1.270   -1.235
O=C1OC(C(F)(F)F)CC1C1CC1 + hydrogen, [H][H] → CCCC1CC(C(F)(F)F)OC1=O                                   -1.586   -1.237
O=C1OC(C(F)(F)F)CC1C1CC1 + methane, C → CC1CC(C2CC2)C(=O)O1 + fluoroform, FC(F)F                       0.162    0.078
CCc1cc(C(C)C)n[nH]1 + chlorine, ClCl → CCc1cc(C(C)CCl)n[nH]1 + hydrogen chloride, Cl                   -1.260   -1.239
CCc1cc(C(C)C)n[nH]1 + chlorine, ClCl → CCc1[nH]nc(C(C)C)c1Cl + hydrogen chloride, Cl                   -1.221   -1.195
COC(=O)c1ccc(Cl)c(CO)c1 + chlorine, ClCl → O=C(OCCl)c1ccc(Cl)c(CO)c1 + hydrogen chloride, Cl           -1.214   -1.181
COC(=O)c1ccc(Cl)c(CO)c1 + nitric acid, O[N+](=O)[O-] → COC(=O)c1cc(CO)c(Cl)cc1[N+](=O)[O-] + water, O  -0.973   -0.919